Calculated positions (Å) and forces (kcal/mol/Å, ±0.2), distorted molecules. Atoms in the order of the SMILES, hydrogens last

## CN(C)/C=C\C(=O)CC#N

Energy above the relaxed shape: 8.6 kcal/mol

atom,x (Å),y (Å),z (Å),Fx (kcal/mol/Å),Fy (kcal/mol/Å),Fz (kcal/mol/Å)
C1,-1.724,0.546,-0.556,-6.4,5.3,-64.8
N2,-0.554,1.396,-0.542,-20.4,-9.1,6.9
C3,-0.796,2.760,-0.848,53.3,36.8,-40.2
C4,0.668,0.929,-0.343,6.1,-33.2,4.7
C5,1.070,-0.308,0.113,-77.0,14.1,22.5
C6,0.282,-1.166,1.005,34.0,3.0,-26.1
O7,-0.760,-0.876,1.537,-22.2,4.6,15.0
C8,0.925,-2.519,1.358,5.8,-7.1,-0.9
C9,1.740,-3.120,0.280,-23.8,22.4,40.7
N10,2.411,-3.553,-0.538,19.4,-14.6,-27.0
H11,-2.207,0.497,0.371,-12.9,-7.5,30.3
H12,-1.433,-0.445,-0.945,-4.3,8.8,11.3
H13,-2.444,0.991,-1.319,19.5,-11.1,20.8
H14,0.214,3.302,-0.949,-33.3,-17.9,4.9
H15,-1.343,3.290,-0.105,-14.2,5.0,16.5
H16,-1.291,2.881,-1.833,1.2,-4.4,12.8
H17,1.436,1.564,-0.684,18.0,20.1,-6.9
H18,2.048,-0.561,0.007,60.9,-13.1,-10.0
H19,0.125,-3.197,1.625,-4.2,-2.8,-1.1
H20,1.523,-2.400,2.275,0.4,0.6,-9.6

## CC#CCBN

Energy above the relaxed shape: 19.9 kcal/mol

atom,x (Å),y (Å),z (Å),Fx (kcal/mol/Å),Fy (kcal/mol/Å),Fz (kcal/mol/Å)
C1,0.223,2.643,-0.917,-0.3,0.2,-1.0
C2,-0.193,1.262,-0.679,-59.5,-182.2,28.2
C3,-0.615,0.015,-0.499,94.3,300.1,-48.5
C4,-0.972,-1.254,-0.266,-31.2,-101.5,16.6
B5,-0.055,-2.014,0.777,2.4,-5.7,4.4
N6,1.002,-1.357,1.384,-1.9,-0.7,-1.3
H7,-0.516,3.341,-0.528,-0.5,0.3,0.2
H8,0.337,2.833,-1.983,0.0,0.0,-0.2
H9,1.175,2.857,-0.434,0.2,-0.1,0.2
H10,-2.006,-1.287,0.089,-2.3,-5.6,1.8
H11,-0.976,-1.815,-1.205,-1.1,-6.1,0.2
H12,-0.267,-3.156,1.051,0.0,0.5,-0.1
H13,1.207,-0.394,1.174,0.0,1.4,-0.7
H14,1.617,-1.785,2.051,-0.1,-0.5,0.1

## CC(C)CC(O)(O)Cc1ccccc1

Energy above the relaxed shape: 52.4 kcal/mol

atom,x (Å),y (Å),z (Å),Fx (kcal/mol/Å),Fy (kcal/mol/Å),Fz (kcal/mol/Å)
C1,0.369,1.002,-4.141,41.0,27.1,36.3
C2,0.952,0.470,-2.756,-102.7,-12.3,-24.9
C3,1.430,-0.904,-2.891,-37.3,-50.7,-123.4
C4,-0.195,0.559,-1.741,-41.9,-39.7,11.0
C5,0.115,0.217,-0.256,23.0,-33.7,-5.2
O6,0.228,-1.275,-0.208,-3.9,63.0,-53.5
O7,1.351,0.801,0.241,-78.6,11.1,20.6
C8,-0.982,0.687,0.677,-58.7,46.8,-80.6
C9,-0.922,0.209,2.020,36.8,-38.2,71.9
C10,-1.561,-1.016,2.422,78.8,79.0,86.4
C11,-1.417,-1.520,3.760,-54.6,-46.8,-68.2
C12,-0.578,-0.928,4.610,26.3,38.9,38.1
C13,0.058,0.244,4.229,49.3,56.3,-28.7
C14,0.018,0.828,2.924,-86.8,-99.2,37.0
H15,1.198,0.972,-4.868,-9.3,7.8,3.2
H16,-0.021,2.054,-3.992,11.1,-26.8,-9.4
H17,-0.399,0.371,-4.512,-18.6,-13.8,-2.3
H18,1.620,1.126,-2.369,60.7,46.2,14.0
H19,2.126,-0.981,-3.780,-5.7,2.7,25.1
H20,1.820,-1.392,-2.088,25.1,-23.5,53.6
H21,0.536,-1.621,-3.305,40.9,39.3,28.3
H22,-0.569,1.573,-1.748,-5.8,7.5,0.3
H23,-1.106,-0.170,-2.023,46.0,36.8,9.7
H24,0.271,-1.457,0.693,3.7,-16.5,58.1
H25,1.964,0.425,-0.315,60.7,-27.0,-40.3
H26,-0.993,1.845,0.606,2.2,-41.1,6.1
H27,-1.965,0.355,0.155,33.1,11.7,20.3
H28,-2.188,-1.401,1.772,-68.7,-49.8,-66.8
H29,-2.023,-2.432,4.035,19.8,25.9,-6.2
H30,-0.457,-1.208,5.644,-1.9,-9.4,0.5
H31,0.741,0.815,4.894,-15.4,-19.4,0.3
H32,0.424,1.734,2.695,31.2,47.7,-11.4

## COC(=O)C(=N)Cc1ccco1

Energy above the relaxed shape: 125.4 kcal/mol

atom,x (Å),y (Å),z (Å),Fx (kcal/mol/Å),Fy (kcal/mol/Å),Fz (kcal/mol/Å)
C1,2.546,1.024,-1.031,88.2,-219.8,-75.6
O2,1.727,0.004,-0.420,-14.2,36.6,58.6
C3,1.635,0.294,0.936,-69.6,-90.4,-37.4
O4,2.214,1.101,1.571,15.8,20.4,2.3
C5,0.530,-0.732,1.622,44.2,58.2,9.9
N6,0.545,-0.607,2.878,-251.3,-240.5,-116.2
C7,-0.429,-1.556,0.848,208.9,198.3,-260.9
C8,-1.301,-0.616,-0.060,84.7,-156.4,-5.0
C9,-2.067,0.332,0.235,-54.6,176.7,76.7
C10,-2.673,0.873,-0.947,-30.7,-82.8,-65.2
C11,-2.431,-0.188,-1.944,32.3,68.4,116.5
O12,-1.482,-1.024,-1.325,-18.2,-6.8,-52.7
H13,2.236,1.908,-0.846,-45.3,138.2,21.8
H14,3.549,0.715,-0.615,-14.2,33.9,-15.4
H15,2.534,0.586,-2.124,1.7,43.4,42.1
H16,1.103,-0.076,3.188,233.3,219.7,119.8
H17,-0.871,-2.153,1.325,-148.1,-198.4,157.9
H18,0.408,-2.133,-0.062,-64.2,31.3,63.5
H19,-1.928,0.894,1.208,-16.1,-19.3,-27.7
H20,-3.507,1.575,-1.050,17.4,-1.8,4.5
H21,-2.649,-0.282,-2.970,0.2,-8.9,-17.6

## NC(=O)[C@H]1CCC[C@H](OO)C1

Energy above the relaxed shape: 215.8 kcal/mol

atom,x (Å),y (Å),z (Å),Fx (kcal/mol/Å),Fy (kcal/mol/Å),Fz (kcal/mol/Å)
N1,1.470,-2.781,0.936,-125.2,71.3,220.8
C2,1.166,-2.112,-0.082,138.4,184.2,-138.7
O3,2.045,-2.076,-1.072,-87.4,-35.6,35.2
C4,0.631,-0.672,0.155,-153.5,24.2,82.6
C5,1.164,0.634,-0.248,286.0,-67.3,-43.9
C6,0.767,1.983,-0.048,-119.1,-82.9,65.3
C7,-0.488,1.917,-0.785,-137.1,80.9,44.6
C8,-1.362,0.716,-0.256,-124.6,68.7,-127.4
O9,-1.972,0.870,0.938,115.2,86.8,75.7
O10,-2.755,-0.180,1.345,60.4,-118.5,-8.8
C11,-0.837,-0.540,-0.568,171.4,-49.3,-71.5
H12,0.835,-2.678,1.949,50.0,0.7,-95.1
H13,1.748,-3.627,0.915,68.6,-166.7,-19.8
H14,0.298,-0.363,1.329,22.6,-42.3,-53.1
H15,2.458,0.618,0.159,-69.6,-3.1,-5.4
H16,1.634,0.577,-1.247,-24.6,-9.4,-9.7
H17,1.310,2.721,-0.347,93.7,89.3,-41.4
H18,0.569,2.030,1.005,-9.1,21.9,17.9
H19,-1.198,3.000,-0.567,42.2,-69.8,-18.2
H20,-0.464,1.784,-1.859,10.0,1.1,-1.5
H21,-2.397,0.784,-0.851,47.6,-1.6,-14.6
H22,-3.356,0.452,1.372,-149.2,63.1,26.6
H23,-0.395,-0.762,-1.704,-42.9,27.2,56.3
H24,-1.373,-1.338,-0.328,-63.9,-72.9,24.3

## CN(C)CC(=O)C[C@H](O)C(F)F

Energy above the relaxed shape: 6.5 kcal/mol

atom,x (Å),y (Å),z (Å),Fx (kcal/mol/Å),Fy (kcal/mol/Å),Fz (kcal/mol/Å)
C1,-2.428,0.844,-0.788,18.9,15.2,52.8
N2,-1.136,0.149,-0.673,-8.7,-1.8,-14.4
C3,-0.824,-0.441,-1.985,30.6,-10.3,24.2
C4,-1.194,-0.902,0.338,-21.4,23.7,14.2
C5,0.182,-1.388,0.702,1.1,5.4,19.5
O6,0.544,-2.456,0.291,13.0,-16.6,-6.7
C7,1.016,-0.583,1.705,-4.4,9.4,-7.3
C8,1.524,0.785,1.234,25.1,3.8,-17.2
O9,0.554,1.691,0.767,34.8,20.5,45.0
C10,2.622,0.651,0.143,-27.2,25.0,19.7
F11,2.100,0.074,-0.951,-1.2,-14.2,-13.4
F12,3.625,-0.112,0.615,8.4,-0.8,-5.0
H13,-3.232,0.178,-1.001,-17.0,-14.9,-7.0
H14,-2.354,1.605,-1.530,0.7,10.6,-15.1
H15,-2.641,1.361,0.195,3.9,-13.1,-23.6
H16,-0.686,0.346,-2.686,3.8,14.7,-14.0
H17,0.119,-1.035,-1.919,-19.5,10.9,-2.3
H18,-1.628,-1.068,-2.313,-12.6,-13.5,-6.1
H19,-1.806,-1.740,0.012,0.5,-7.3,-3.3
H20,-1.692,-0.467,1.232,9.0,-4.9,-9.0
H21,1.884,-1.171,2.013,-5.7,-1.6,-1.7
H22,0.395,-0.351,2.573,-1.4,-6.3,0.1
H23,2.082,1.230,2.077,-12.8,1.3,-4.4
H24,-0.014,1.255,0.158,-25.2,-24.3,-31.9
H25,2.951,1.656,-0.169,7.4,-10.8,6.9

## FC(F)(F)c1ccc(C/C=C/C2CC2)cc1

Energy above the relaxed shape: 7.0 kcal/mol

atom,x (Å),y (Å),z (Å),Fx (kcal/mol/Å),Fy (kcal/mol/Å),Fz (kcal/mol/Å)
F1,-2.499,2.543,-3.515,15.4,-4.5,-2.5
C2,-1.195,2.875,-3.462,-3.9,23.2,-19.0
F3,-0.695,2.822,-4.734,-11.6,-4.9,17.8
F4,-1.166,4.181,-3.130,2.7,-7.0,1.6
C5,-0.400,2.038,-2.529,16.9,0.6,15.4
C6,-0.761,0.725,-2.297,-32.3,-18.7,-24.3
C7,-0.014,-0.101,-1.482,13.7,17.9,11.3
C8,1.120,0.434,-0.823,-20.5,-34.7,-5.7
C9,1.885,-0.479,0.109,0.6,15.5,18.7
C10,1.115,-0.831,1.362,-3.6,1.8,-15.4
C11,0.732,-2.060,1.695,3.2,-14.9,7.9
C12,-0.080,-2.439,2.904,4.9,33.4,-48.8
C13,-1.565,-2.541,2.724,-11.1,-21.4,10.1
C14,-0.944,-1.428,3.536,-20.1,22.8,-38.3
C15,1.468,1.753,-1.046,7.4,-13.4,17.4
C16,0.738,2.547,-1.876,-27.6,33.9,-29.4
H17,-1.667,0.320,-2.809,20.3,9.0,12.5
H18,-0.352,-1.114,-1.316,4.7,-1.6,2.2
H19,2.160,-1.387,-0.390,4.8,-10.6,-9.0
H20,2.799,0.034,0.427,1.3,-1.8,-3.7
H21,0.805,0.003,1.955,-2.2,8.8,8.9
H22,1.062,-2.889,1.061,-3.5,3.3,3.3
H23,0.393,-3.093,3.554,14.9,-31.6,23.2
H24,-2.005,-2.341,1.749,7.9,4.7,5.8
H25,-2.065,-3.362,3.246,3.6,9.3,-1.5
H26,-1.084,-1.421,4.571,-2.7,-2.5,30.8
H27,-1.037,-0.446,3.061,5.9,-8.5,6.9
H28,2.285,2.157,-0.490,11.1,5.7,2.2
H29,0.988,3.607,-2.020,-0.2,-13.6,2.0